Reaction enthalpies from bond strengths (calculated, gas phase, 298.15 K, bond dissociation enthalpies in kcal/mol, from a machine-learned potential, ±0.5 kcal/mol)

CC(C)CN=CCCl + methane, C → CC(C)(C)CN=CCCl + hydrogen, [H][H]; broken C-H in CC(C)CN=CCCl 97.9, C-H in methane, C 104.7; formed C-C in CC(C)(C)CN=CCCl 88.5, H-H in hydrogen, [H][H] 104.1; ΔH 202.6 - 192.6 = 10.0 kcal/mol